## Geometry, computed (isolated molecules, Å, at the energy minimum)

32
C13H16O2S
S -0.921 -1.114 2.748
H 0.497 -2.975 2.445
H 0.038 2.339 -0.257
C 0.291 -0.295 -2.630
C 1.868 2.288 0.993
H 1.330 -0.574 -2.756
C 0.262 -0.035 2.033
C -0.398 0.297 -3.684
O -1.426 -0.440 3.908
C 0.414 -1.131 -0.246
H -0.170 -1.935 0.191
H 0.570 0.727 2.735
C 1.112 2.231 -0.301
H -0.664 -3.168 3.791
O -1.834 -1.602 1.752
C 1.684 0.968 0.303
C -0.340 -0.530 -1.411
C -1.731 0.658 -3.525
H 1.578 2.613 -1.196
C 0.749 -0.081 0.785
C 0.036 -2.493 3.303
C -1.680 -0.171 -1.260
H 1.357 -1.546 -0.612
C -2.370 0.420 -2.312
H 0.783 -2.142 4.009
H 2.860 2.711 0.985
H 0.103 0.472 -4.625
H -3.408 0.692 -2.185
H -2.269 1.118 -4.342
H 2.551 0.574 -0.214
H 1.301 2.484 1.890
H -2.175 -0.362 -0.316

Structure: CS(=O)(=O)/C=C(\Cc1ccccc1)C1CC1

21
C6H11NO2S
H 0.634 -0.911 1.097
C 1.248 2.352 0.346
H 2.165 -1.482 -0.771
C -0.994 -0.265 -0.157
O 0.528 0.902 2.351
C 0.265 -2.553 -0.325
N -1.879 -0.754 -1.095
H -2.060 -1.741 -1.049
C 0.169 -1.126 0.150
C -1.164 0.977 0.353
H -0.533 -2.982 -0.910
H 1.707 1.482 -0.117
H 1.962 2.867 0.985
H 0.741 -3.245 0.352
H 0.815 -1.195 -1.972
H 0.842 3.028 -0.401
H -2.024 1.578 0.093
C 1.107 -1.505 -0.980
S -0.062 1.807 1.404
H -2.713 -0.207 -1.228
O -0.754 2.973 1.872

Structure: CS(=O)(=O)/C=C(/N)C1CC1

21
C6H11NO2S
H -1.176 -1.567 2.505
C 0.121 -0.759 -0.032
H 0.094 -2.775 2.122
H -2.168 0.462 0.310
H -1.540 2.036 0.065
C 0.883 1.585 -0.234
H 0.340 1.752 -2.378
H 3.009 1.765 -0.802
O -2.363 -1.486 0.000
H 1.122 -1.103 -0.231
C 2.078 1.300 -1.087
C -0.917 -2.440 1.911
H 2.170 0.315 -1.518
H 1.163 3.237 -1.705
H -1.629 -3.245 2.079
N -1.378 1.090 0.358
C -0.166 0.564 0.027
C 0.982 2.177 -1.620
O -0.615 -3.166 -0.552
S -1.036 -2.020 0.198
H 1.024 2.277 0.586

Structure: CS(=O)(=O)/C=C(\N)C1CC1

26
C10H12O3S
C -0.738 -3.505 0.782
O 0.163 1.885 -2.710
C -0.447 -1.336 0.761
C -0.005 -0.079 0.184
H 1.929 -0.095 -3.589
H 0.615 -0.988 -1.622
H -0.680 -4.478 0.332
H -1.615 1.892 2.547
S 1.184 1.337 -1.862
H 0.651 1.297 1.721
H -2.376 0.927 1.202
C -1.185 -3.060 1.982
H 2.845 1.430 -3.459
H -1.240 -0.943 2.748
C -0.170 1.133 1.036
C 2.405 0.603 -2.907
C -0.841 2.365 0.510
H -0.422 3.312 0.810
H -1.598 -3.662 2.771
O -0.282 -2.475 0.025
H 3.156 0.115 -2.292
C -1.539 1.521 1.536
O 1.862 2.190 -0.931
H -1.219 2.336 -0.501
C 0.545 -0.077 -1.043
C -0.998 -1.645 1.970

Structure: CS(=O)(=O)/C=C(/c1ccco1)C1CC1